**Electron affinities of radicals (computed, gas phase, 298.15 K, ±0.6 kcal/mol)**

{"radical": "COC([O])CONC1CC1", "anion": "COC([O-])CONC1CC1", "electron_affinity_kcal_per_mol": 54.6}
{"radical": "COC(OC(=O)C1=C[N]N=C1)Oc1cccc(CCO)c1", "anion": "COC(OC(=O)c1cn[n-]c1)Oc1cccc(CCO)c1", "electron_affinity_kcal_per_mol": 96.1}